Calculated conformers (isolated molecules, atoms numbered as in the SMILES, hydrogens last, ±0.004 eV):

**CC(=O)N[C@H]1C[C@H](C(C)=O)CCC1=O**

| conformer | shape | ΔE (eV) |
| --- | --- | --- |
| 1 | C1-C2-N4-C5 174°; C2-N4-C5-C6 78°; C6-C7-C8-C9 50° | 0.000 |
| 2 | C1-C2-N4-C5 174°; C2-N4-C5-C6 72°; C6-C7-C8-C9 52° | 0.206 |
| 3 | C1-C2-N4-C5 175°; C2-N4-C5-C6 77°; C6-C7-C8-C9 -50° | 0.239 |

**CC(=O)N[C@H]1C[C@H](C=O)CCC1=O**

| conformer | shape | ΔE (eV) |
| --- | --- | --- |
| 1 | C1-C2-N4-C5 174°; C2-N4-C5-C6 76°; C6-C7-C8-O9 -131° | 0.000 |
| 2 | C1-C2-N4-C5 173°; C2-N4-C5-C6 75°; C6-C7-C8-O9 -128° | 0.169 |
| 3 | C1-C2-N4-C5 166°; C2-N4-C5-C6 145°; C6-C7-C8-O9 6° | 0.176 |
| 4 | C1-C2-N4-C5 -168°; C2-N4-C5-C6 -72°; C6-C7-C8-O9 -1° | 0.180 |

**CC(=O)N[C@H]1C[C@H](Cl)CCC1=O**

| conformer | shape | ΔE (eV) |
| --- | --- | --- |
| 1 | C1-C2-N4-C5 174°; C2-N4-C5-C6 76° | 0.000 |
| 2 | C1-C2-N4-C5 -166°; C2-N4-C5-C6 -70° | 0.122 |
| 3 | C1-C2-N4-C5 -8°; C2-N4-C5-C6 83° | 0.201 |
| 4 | C1-C2-N4-C5 173°; C2-N4-C5-C6 77° | 0.208 |

**CC(=O)N[C@H]1C[C@@H](Cl)CCC1=O**

| conformer | shape | ΔE (eV) |
| --- | --- | --- |
| 1 | C1-C2-N4-C5 174°; C2-N4-C5-C6 79° | 0.000 |
| 2 | C1-C2-N4-C5 173°; C2-N4-C5-C6 81° | 0.009 |
| 3 | C1-C2-N4-C5 171°; C2-N4-C5-C6 80° | 0.147 |
| 4 | C1-C2-N4-C5 -167°; C2-N4-C5-C6 -73° | 0.182 |
| 5 | C1-C2-N4-C5 174°; C2-N4-C5-C6 73° | 0.234 |

**CC(=O)N[C@H]1C[C@H](F)CCC1=O**

| conformer | shape | ΔE (eV) |
| --- | --- | --- |
| 1 | C1-C2-N4-C5 171°; C2-N4-C5-C6 78° | 0.000 |
| 2 | C1-C2-N4-C5 176°; C2-N4-C5-C6 75° | 0.006 |
| 3 | C1-C2-N4-C5 -166°; C2-N4-C5-C6 -70° | 0.125 |
| 4 | C1-C2-N4-C5 173°; C2-N4-C5-C6 78° | 0.183 |
| 5 | C1-C2-N4-C5 -8°; C2-N4-C5-C6 83° | 0.205 |

**CC(=O)N[C@H]1C[C@H](N(C)C)CCC1=O**

| conformer | shape | ΔE (eV) |
| --- | --- | --- |
| 1 | C1-C2-N4-C5 175°; C2-N4-C5-C6 76°; C6-C7-N8-C9 55° | 0.000 |
| 2 | C1-C2-N4-C5 173°; C2-N4-C5-C6 77°; C6-C7-N8-C9 -53° | 0.209 |
| 3 | C1-C2-N4-C5 175°; C2-N4-C5-C6 76°; C6-C7-N8-C9 58° | 0.258 |